Geometry, calculated (isolated molecules, Å, at the energy minimum)

CC[C@@H]1c2c(oc(P(C)C)c2Cl)[C@H](C(=O)Cl)[C@H]1C(=O)OC, C14H17Cl2O4P

Rotational constants (GHz): 0.280, 0.182, 0.149

38
CC[C@@H]1c2c(oc(P(C)C)c2Cl)[C@H](C(=O)Cl)[C@H]1C(=O)OC C14H17Cl2O4P
C -1.87 -3.05 0.61
C -0.41 -2.69 0.82
C -0.19 -1.21 1.14
C -0.60 -0.27 0.05
C 0.46 0.26 -0.58
O 0.14 1.12 -1.56
C -1.25 1.17 -1.57
P -2.10 2.24 -2.75
C -1.17 3.80 -2.44
C -1.26 1.69 -4.29
C -1.73 0.33 -0.59
Cl -3.38 0.11 -0.21
C 1.79 -0.15 -0.04
C 2.54 -1.06 -0.99
O 2.79 -2.20 -0.83
Cl 3.03 -0.20 -2.46
C 1.34 -0.87 1.26
C 1.61 0.01 2.46
O 2.03 1.14 2.42
O 1.30 -0.63 3.59
C 1.50 0.14 4.78
H -1.98 -4.12 0.44
H -2.29 -2.53 -0.25
H -2.47 -2.78 1.48
H 0.17 -2.94 -0.08
H 0.01 -3.27 1.64
H -0.69 -0.98 2.08
H -0.10 3.64 -2.50
H -1.47 4.53 -3.19
H -1.44 4.19 -1.46
H -1.55 2.36 -5.10
H -1.60 0.69 -4.55
H -0.18 1.69 -4.18
H 2.43 0.71 0.19
H 1.91 -1.80 1.40
H 1.21 -0.51 5.60
H 2.54 0.43 4.87
H 0.88 1.03 4.76

NCCN(C=O)CN, C4H11N3O

Rotational constants (GHz): 2.298, 1.781, 1.182

19
NCCN(C=O)CN C4H11N3O
N 1.91 0.11 -0.80
C 0.67 0.20 -1.56
C -0.42 0.90 -0.76
N -0.97 0.12 0.33
C -1.99 -0.72 0.05
O -2.48 -0.89 -1.05
C -0.38 0.14 1.67
N 0.70 -0.77 1.92
H 2.34 1.03 -0.72
H 2.58 -0.47 -1.28
H 0.79 0.73 -2.51
H 0.33 -0.81 -1.79
H -0.03 1.83 -0.34
H -1.24 1.15 -1.43
H -2.36 -1.25 0.95
H -1.18 -0.06 2.38
H -0.03 1.16 1.84
H 1.40 -0.66 1.19
H 0.37 -1.73 1.89

CCOc1nc(N)cc2c3c(ccc12)CCC3, C14H16N2O

Rotational constants (GHz): 0.844, 0.309, 0.228

33
CCOc1nc(N)cc2c3c(ccc12)CCC3 C14H16N2O
C -2.93 -3.95 1.45
C -2.70 -2.47 1.62
O -1.59 -2.12 0.79
C -1.21 -0.83 0.80
N -1.85 0.02 1.55
C -1.43 1.32 1.55
N -2.21 2.16 2.33
C -0.38 1.77 0.79
C 0.31 0.85 -0.02
C 1.41 1.20 -0.85
C 2.04 0.25 -1.62
C 1.63 -1.10 -1.61
C 0.57 -1.46 -0.83
C -0.10 -0.50 -0.03
C 3.19 0.87 -2.37
C 2.89 2.37 -2.29
C 2.05 2.55 -1.01
H -3.77 -4.27 2.06
H -3.15 -4.18 0.41
H -2.04 -4.51 1.75
H -3.57 -1.88 1.32
H -2.47 -2.21 2.66
H -1.75 3.00 2.66
H -2.72 1.68 3.05
H -0.09 2.81 0.82
H 2.14 -1.83 -2.22
H 0.22 -2.49 -0.81
H 4.14 0.62 -1.87
H 3.27 0.51 -3.40
H 3.79 2.99 -2.29
H 2.29 2.66 -3.15
H 1.33 3.36 -1.10
H 2.68 2.77 -0.14

FC(F)(F)c1ccc(COCCCl)cc1, C10H10ClF3O

Rotational constants (GHz): 0.998, 0.231, 0.203

25
FC(F)(F)c1ccc(COCCCl)cc1 C10H10ClF3O
F -4.04 -1.61 2.12
C -3.47 -1.67 0.91
F -4.27 -0.98 0.08
F -3.52 -2.95 0.52
C -2.08 -1.14 0.91
C -1.71 -0.17 1.84
C -0.42 0.36 1.79
C 0.49 -0.07 0.84
C 1.90 0.48 0.82
O 2.45 0.56 -0.48
C 1.86 1.59 -1.25
C 2.39 1.47 -2.66
Cl 1.74 0.03 -3.48
C 0.11 -1.04 -0.09
C -1.17 -1.57 -0.05
H -2.41 0.17 2.58
H -0.13 1.12 2.51
H 2.56 -0.18 1.38
H 1.91 1.47 1.31
H 2.14 2.57 -0.85
H 0.77 1.51 -1.25
H 3.47 1.38 -2.65
H 2.09 2.34 -3.25
H 0.81 -1.36 -0.84
H -1.47 -2.32 -0.77

CO[C@@H]1C[C@@H](NC(=O)c2nc[nH]n2)CN(C)C1, C10H17N5O2

Rotational constants (GHz): 1.113, 0.203, 0.192

34
CO[C@@H]1C[C@@H](NC(=O)c2nc[nH]n2)CN(C)C1 C10H17N5O2
C -4.14 -0.52 -0.73
O -2.90 -0.82 -0.14
C -1.89 -1.17 -1.06
C -0.64 -1.42 -0.24
C -0.11 -0.11 0.32
N 1.13 -0.35 1.03
C 1.61 0.53 1.93
O 1.07 1.58 2.24
C 2.91 0.09 2.53
N 3.52 -1.08 2.17
C 4.60 -1.08 2.92
N 4.63 0.03 3.68
N 3.55 0.79 3.44
C 0.09 0.90 -0.80
N -1.15 1.13 -1.52
C -0.97 2.15 -2.53
C -1.62 -0.11 -2.12
H -4.87 -0.48 0.07
H -4.12 0.45 -1.24
H -4.44 -1.29 -1.45
H -2.19 -2.09 -1.58
H 0.12 -1.87 -0.88
H -0.87 -2.12 0.57
H -0.83 0.31 1.02
H 1.68 -1.17 0.84
H 5.37 -1.83 2.94
H 5.32 0.32 4.35
H 0.44 1.84 -0.38
H 0.88 0.52 -1.48
H -0.23 1.87 -3.29
H -0.65 3.08 -2.05
H -1.92 2.34 -3.03
H -0.87 -0.53 -2.82
H -2.52 0.10 -2.70

CO[C@@H]1C[C@H](NC(=O)c2nc[nH]n2)CN(C)C1, C10H17N5O2

Rotational constants (GHz): 0.883, 0.210, 0.182

34
CO[C@@H]1C[C@H](NC(=O)c2nc[nH]n2)CN(C)C1 C10H17N5O2
C 0.04 -4.01 -1.70
O -1.02 -3.08 -1.62
C -0.58 -1.74 -1.64
C 0.07 -1.32 -0.33
C 0.33 0.17 -0.31
N 0.85 0.56 0.98
C 1.55 1.71 1.15
O 1.85 2.47 0.25
C 1.95 1.97 2.57
N 2.69 3.04 2.95
C 2.79 2.87 4.25
N 2.14 1.74 4.62
N 1.60 1.15 3.55
C -0.95 0.94 -0.64
N -1.46 0.52 -1.93
C -2.60 1.33 -2.32
C -1.81 -0.89 -1.91
H 0.66 -3.82 -2.58
H 0.66 -4.00 -0.81
H -0.42 -5.00 -1.80
H 0.13 -1.59 -2.46
H 1.00 -1.86 -0.16
H -0.62 -1.59 0.48
H 1.08 0.44 -1.06
H 0.61 0.04 1.81
H 3.31 3.50 4.95
H 2.03 1.34 5.54
H -0.72 2.01 -0.68
H -1.69 0.77 0.16
H -2.95 1.02 -3.31
H -3.44 1.23 -1.61
H -2.31 2.37 -2.36
H -2.57 -1.11 -1.14
H -2.23 -1.17 -2.88